Conformers of C[C@H](c1nnn[nH]1)n1cnnc1C(=O)Cc1[nH]cnc1N(C)C, computed (gas phase, atoms numbered as in the SMILES, hydrogens last, ±0.004 eV):

{"conformer": "1", "shape": "C1-C2-C3-N4 -26°; C1-C2-N8-C9 29°; N11-C12-C13-O14 170°; C12-C13-C15-C16 79°; C13-C15-C16-N17 -79°; hydrogen bond N7-H···O14 2.07 Å; hydrogen bond N17-H···N11 2.21 Å", "delta_e_ev": 0.000}
{"conformer": "2", "shape": "C1-C2-C3-N4 -28°; C1-C2-N8-C9 29°; N11-C12-C13-O14 169°; C12-C13-C15-C16 -69°; C13-C15-C16-N17 82°; hydrogen bond N7-H···O14 2.09 Å; hydrogen bond N17-H···N11 2.23 Å", "delta_e_ev": 0.001}
{"conformer": "3", "shape": "C1-C2-C3-N4 43°; C1-C2-N8-C9 -107°; N11-C12-C13-O14 164°; C12-C13-C15-C16 -106°; C13-C15-C16-N17 -120°", "delta_e_ev": 0.036}
{"conformer": "4", "shape": "C1-C2-C3-N4 115°; C1-C2-N8-C9 -124°; N11-C12-C13-O14 -152°; C12-C13-C15-C16 69°; C13-C15-C16-N17 -100°; hydrogen bond N7-H···O14 1.89 Å", "delta_e_ev": 0.059}
{"conformer": "5", "shape": "C1-C2-C3-N4 119°; C1-C2-N8-C9 -115°; N11-C12-C13-O14 172°; C12-C13-C15-C16 -68°; C13-C15-C16-N17 158°; hydrogen bond N7-H···O14 1.93 Å", "delta_e_ev": 0.060}